## Computed vibrations of C#CC[C@H]1C=CC1, C7H8 (isolated molecules, harmonic)

Harmonic vibrations (cm^-1): 81, 127, 204, 310, 348, 440, 501, 644, 648, 703, 807, 878, 908, 928, 934, 968, 1008, 1032, 1073, 1127, 1152, 1214, 1237, 1240, 1315, 1328, 1376, 1476, 1488, 1608, 2173, 3036, 3057, 3064, 3082, 3111, 3187, 3216, 3464
Zero-point energy: 77.9 kcal/mol
Entropy at 298.15 K (vibrations below 60 cm^-1 counted as 60): 344.0 J/(mol K)
Rotational constants (GHz): 7.897, 1.588, 1.409